# Calculated geometry (isolated molecules, Å, at the energy minimum)

## CCc1cc(CNC(=O)[C@H]2CCCN2)ccc1CO, C15H22N2O2

41
CCc1cc(CNC(=O)[C@H]2CCCN2)ccc1CO C15H22N2O2
H 0.33 5.30 3.46
O 0.56 2.30 -0.58
C 0.79 2.40 1.80
H -3.32 -1.47 -0.17
C 0.20 -2.18 -1.65
H -1.08 -5.33 -1.34
H -1.63 1.46 -1.28
C -1.46 -0.61 -0.79
C 0.96 3.94 1.86
H -2.65 -3.78 -0.74
H 1.94 4.26 1.52
C -0.38 3.23 3.67
N -1.06 1.32 0.68
C -1.83 0.80 -0.44
H 0.63 -4.92 -1.46
H -2.89 0.86 -0.19
H 1.77 1.92 1.77
H -1.35 3.53 3.26
N 0.06 2.00 3.01
H 3.39 -1.56 -2.91
H 0.48 -0.05 -1.48
H 1.56 4.13 3.93
C 0.67 4.28 3.32
H 1.45 -3.06 -3.12
H -1.16 -4.50 -3.57
C 1.57 -2.47 -2.21
C -2.34 -1.66 -0.58
H -0.51 3.06 4.74
C 2.43 -1.25 -2.50
C -0.36 -4.65 -1.81
H -1.27 1.06 1.63
H 1.96 -0.58 -3.21
C 0.09 2.00 0.51
C -0.19 -0.89 -1.32
H 2.10 -3.12 -1.51
H 0.22 4.41 1.21
O -0.34 -4.85 -3.22
C -0.71 -3.23 -1.43
C -1.96 -2.96 -0.90
H 0.69 1.51 3.63
H 2.63 -0.67 -1.59

Rotational constants (GHz): 0.826, 0.160, 0.147

## CCc1cc(CS[C@H]2CCC[C@H](OC)C2)cc2[nH]ccc12, C18H25NOS

46
CCc1cc(CS[C@H]2CCC[C@H](OC)C2)cc2[nH]ccc12 C18H25NOS
C -2.72 -1.46 0.61
H 3.40 3.05 1.49
H 2.41 -2.80 0.39
H -1.25 0.51 -3.18
C -1.88 -0.89 -0.53
C -1.93 -2.53 1.36
S -2.84 0.40 -1.36
C 0.86 0.90 -1.72
H -1.40 3.11 -0.49
H -0.41 4.66 1.03
C -1.54 1.18 -2.37
H -2.54 -2.95 2.16
H -1.06 -2.07 1.83
H 4.93 1.18 0.33
C 0.61 2.98 0.21
C 1.93 1.27 -0.91
H 1.33 4.70 1.24
C -0.34 1.58 -1.57
H -2.03 2.05 -2.81
C 0.30 3.45 2.66
H -0.91 -4.39 0.96
C -1.44 -2.00 -1.48
H -3.01 -0.65 1.29
H 3.55 0.01 -1.41
H -2.34 -4.14 -0.01
H 1.16 2.82 2.91
H -1.00 -0.41 -0.11
H 1.15 -3.71 1.24
C -0.65 -3.07 -0.74
C 3.91 1.43 0.13
H -3.64 -1.89 0.21
C -1.47 -3.63 0.42
C 1.83 2.29 0.06
C 3.10 2.38 0.70
H 0.22 4.23 3.42
C -0.44 2.61 -0.60
H -0.59 2.83 2.71
H -0.82 -1.60 -2.28
H 0.95 0.10 -2.45
C 1.48 -3.34 0.26
N 3.20 0.76 -0.84
H -2.33 -2.45 -1.93
O 0.55 -2.45 -0.31
H 1.65 -4.20 -0.39
C 0.46 4.04 1.26
H -0.40 -3.88 -1.43

Rotational constants (GHz): 0.375, 0.212, 0.176

## CCc1cc(Cl)c(C(F)(F)F)c(CCO)c1, C11H12ClF3O

28
CCc1cc(Cl)c(C(F)(F)F)c(CCO)c1 C11H12ClF3O
H 1.34 2.31 -1.69
F 3.08 -2.29 -1.19
C 0.02 -1.02 -0.17
C 1.83 0.37 -0.95
H -1.07 -3.10 2.35
C -1.37 2.36 -1.29
O -1.31 -1.11 2.50
H -1.67 -2.24 0.14
H -1.90 -0.11 -0.31
H -0.18 -3.16 0.08
H -1.88 2.74 0.78
H -2.35 1.95 -1.55
H -2.19 4.11 -0.30
C 1.40 -0.84 -0.40
H -1.03 2.93 -2.16
C 2.45 -1.88 -0.08
H -0.54 3.71 0.18
C -1.50 3.29 -0.08
F 3.37 -1.41 0.76
C -0.59 -2.21 1.96
F 1.95 -2.98 0.50
H -0.86 -0.31 2.24
C -0.85 0.03 -0.49
C -0.63 -2.24 0.44
C 0.95 1.40 -1.26
Cl 3.50 0.67 -1.31
C -0.41 1.24 -1.02
H 0.44 -2.20 2.32

Rotational constants (GHz): 0.541, 0.415, 0.265

## CCc1cc(Cl)c(C(F)F)nc1/C(=N\c1ccccc1)[Si](C)(C)C, C18H21ClF2N2Si

45
CCc1cc(Cl)c(C(F)F)nc1/C(=N\c1ccccc1)[Si](C)(C)C C18H21ClF2N2Si
F 1.12 -3.03 3.85
C 0.91 -1.02 2.63
C -3.59 -0.66 -2.40
H -1.21 1.81 -0.54
F 2.58 -1.45 4.24
Cl -0.31 -0.50 5.01
H -0.77 -2.23 -0.27
H 3.09 1.29 1.18
N 1.11 -0.85 1.33
H 3.49 1.94 -3.07
H 4.65 -0.52 -1.47
H 2.39 2.67 0.34
C -3.00 1.45 0.60
H -3.35 1.48 1.63
H 4.06 2.22 0.04
C -0.84 0.60 2.62
H 1.85 2.51 -2.73
H -2.06 0.67 -3.13
C 1.83 -2.03 3.27
C -1.51 1.77 0.50
C -0.66 0.77 1.25
H -3.58 2.17 0.03
H -1.33 2.76 0.93
C 3.06 1.82 0.23
C -2.86 -2.30 -0.80
C -3.87 -1.74 -1.57
H -3.21 0.45 0.20
H -1.59 1.18 3.15
C -2.30 -0.15 -2.47
C -0.07 -0.31 3.32
C 2.49 1.62 -2.79
C -1.57 -1.78 -0.85
C -1.29 -0.69 -1.67
H 3.58 -1.36 -0.33
H -4.87 -2.15 -1.53
H 2.09 0.98 -3.57
C 0.34 0.00 0.64
C 0.74 0.13 -0.80
C 3.61 -0.80 -1.27
Si 2.52 0.71 -1.17
H 3.28 -1.46 -2.07
H 2.49 -2.46 2.52
H -4.37 -0.23 -3.01
N 0.01 -0.15 -1.82
H -3.06 -3.16 -0.17

Rotational constants (GHz): 0.242, 0.168, 0.126

## CCc1cc(Cl)c(N[C@H](Cl)c2cc(Cl)n(CC)c2)c(Cl)c1, C15H16Cl4N2

37
CCc1cc(Cl)c(N[C@H](Cl)c2cc(Cl)n(CC)c2)c(Cl)c1 C15H16Cl4N2
C 3.81 -1.68 1.27
H -4.33 3.55 -1.63
H -0.49 -0.71 -1.11
H 4.21 0.17 2.29
H 6.14 -0.61 0.22
C 1.53 -1.91 0.50
C 2.82 -2.42 0.63
H 5.20 -3.29 1.38
C 2.20 0.08 1.61
C -5.65 2.06 -2.46
H 5.65 -1.89 2.33
N -3.91 1.75 -0.74
C 1.19 -0.64 0.96
C -0.60 0.16 -0.48
C -2.59 1.68 -1.09
N -0.11 -0.13 0.83
Cl 0.43 1.41 -1.35
C 6.09 -1.70 0.23
H -2.92 -0.81 1.05
C 5.22 -2.20 1.38
H 5.69 -2.02 -0.73
H 7.11 -2.08 0.32
C 3.48 -0.43 1.78
C -3.02 0.03 0.39
H -0.26 0.66 1.44
C -2.01 0.64 -0.41
H -5.56 2.98 -0.51
Cl -5.73 0.53 0.81
H -6.20 1.18 -2.13
H -4.97 1.75 -3.26
H 3.03 -3.41 0.25
C -4.88 2.67 -1.31
H -2.16 2.39 -1.78
C -4.17 0.74 0.15
Cl 1.83 1.64 2.26
H -6.36 2.78 -2.87
Cl 0.33 -2.94 -0.21

Rotational constants (GHz): 0.461, 0.098, 0.094

## CCc1cc(Cl)c2c(CCN[C@H]3C[C@H](Cl)CS3)nnnc2c1, C15H18Cl2N4S

40
CCc1cc(Cl)c2c(CCN[C@H]3C[C@H](Cl)CS3)nnnc2c1 C15H18Cl2N4S
N -0.23 2.57 -1.52
C 2.95 -0.58 -1.44
H 3.96 -1.02 -3.31
H -2.28 -2.33 -2.35
C -1.70 0.42 2.67
H -1.30 -1.84 -0.97
C -0.80 1.45 3.01
C -0.26 2.21 2.00
C 3.16 -1.42 -2.69
Cl -3.16 -1.15 1.13
H 0.16 -0.40 4.82
C -2.04 0.15 1.37
C 0.57 0.60 4.93
H -3.42 -0.50 -1.28
H 1.49 0.65 4.35
H 0.43 3.02 2.19
C -0.42 1.66 4.45
S 1.33 -1.07 -0.78
C -0.61 1.95 0.66
H 3.72 -0.76 -0.69
H 1.83 -2.17 -4.24
H 0.82 0.75 5.98
H -0.45 -0.28 -3.04
H 2.94 0.47 -1.72
N -0.53 -1.27 -2.86
C -1.50 0.92 0.30
N -1.09 1.61 -1.95
C -1.71 0.81 -1.11
H 1.64 -0.46 -3.82
C 0.73 -1.78 -2.41
Cl 3.68 -3.08 -2.26
H 0.01 2.65 4.56
H -2.76 0.12 -2.79
C -1.65 -1.52 -1.96
C -2.51 -0.26 -1.80
H -2.13 -0.20 3.45
N 0.01 2.74 -0.28
C 1.83 -1.46 -3.41
H 0.64 -2.85 -2.25
H -1.32 1.62 5.07

Rotational constants (GHz): 0.313, 0.149, 0.134